# Electron affinities of radicals, computed (isolated molecules, 298.15 K, from a machine-learned potential, ±0.6 kcal/mol)

radical	anion	electron affinity (kcal/mol)
C=Cc1cccc(C(=O)NC[NH])c1	C=Cc1cccc(C(=O)NC[NH-])c1	35.4
C=Cc1cccc(C(=O)N[CH]C=O)c1	C=Cc1cccc(C(=O)N[CH-]C=O)c1	47.2
C=Cc1cccc(C(=O)N[CH]S(C)(=O)=O)c1	C=Cc1cccc(C(=O)N[CH-]S(C)(=O)=O)c1	48.6
[CH2]C(=O)OCNC(=O)c1cccc(C=C)c1	C=Cc1cccc(C(=O)NCOC([CH2-])=O)c1	53.0
[CH2]C(=O)CNC(=O)c1cccc(C(=O)O)c1	[CH2-]C(=O)CNC(=O)c1cccc(C(=O)O)c1	59.3
[CH2]S(=O)(=O)CNC(=O)c1cccc(C=C)c1	C=Cc1cccc(C(=O)NCS([CH2-])(=O)=O)c1	60.0
C=Cc1cccc(C(=O)NCC[O])c1	C=Cc1cccc(C(=O)NCC[O-])c1	62.2
C=Cc1cccc(C(=O)[N]CCC)c1	C=Cc1cccc(C(=O)[N-]CCC)c1	68.2
C=Cc1cccc(C(=O)[N]CN)c1	C=Cc1cccc(C(=O)[N-]CN)c1	71.7
C=Cc1cccc(C(=O)[N]Cc2ccccc2)c1	C=Cc1cccc(C(=O)[N-]Cc2ccccc2)c1	72.4
C=Cc1cccc(C(=O)[N]COC)c1	C=Cc1cccc(C(=O)[N-]COC)c1	72.9
C=Cc1cccc(C(=O)[N]CSC)c1	C=Cc1cccc(C(=O)[N-]CSC)c1	73.8
C=Cc1cccc(C(=O)[N]COC(C)=O)c1	C=Cc1cccc(C(=O)[N-]COC(C)=O)c1	75.9
C=Cc1cccc(C(=O)[N]CCO)c1	C=Cc1cccc(C(=O)[N-]CCO)c1	76.5
C=Cc1cccc(C(=O)[N]CC=O)c1	C=Cc1cccc(C(=O)[N-]CC=O)c1	78.5
CC(=O)C[N]C(=O)c1cccc(C(=O)O)c1	CC(=O)C[N-]C(=O)c1cccc(C(=O)O)c1	81.1
C=Cc1cccc(C(=O)[N]CCl)c1	C=Cc1cccc(C(=O)[N-]CCl)c1	81.4
C=Cc1cccc(C(=O)[N]C[N+](=O)[O-])c1	C=Cc1cccc(C(=O)[N-]C[N+](=O)[O-])c1	86.2
C=Cc1cccc(C(=O)[N]CS(C)(=O)=O)c1	C=Cc1cccc(C(=O)[N-]CS(C)(=O)=O)c1	87.2
CC(=O)CNC(=O)c1cccc(C([O])=O)c1	CC(=O)CNC(=O)c1cccc(C(=O)[O-])c1	90.7